Enthalpies of isomers, calculated (gas phase, 298.15 K, ±0.3 kcal/mol)

C20H36N2S

| isomer | enthalpy above the lowest of these (kcal/mol) |
| --- | --- |
| C1CCC[C@H]2[C@@H](CC1)CCCCN2C[C@H]1CCC[C@H]2SCN[C@@H]12 | 0.0 |
| C1CCC[C@H]2[C@H](CC1)CCCCN2C[C@H]1CCC[C@@H]2SCN[C@H]12 | 1.6 |
| C1CCC[C@H]2[C@H](CC1)CCCCN2C[C@H]1CCC[C@@H]2SCN[C@@H]12 | 3.0 |
| C1CCC[C@H]2[C@@H](CC1)CCCCN2C[C@H]1CCC[C@@H]2SCN[C@H]12 | 3.5 |

C11H10N6O

| isomer | enthalpy above the lowest of these (kcal/mol) |
| --- | --- |
| O/N=C\[C@H]1Cc2c(/N=N/c3ncn[nH]3)cccc21 | 0.0 |
| O/N=C/[C@H]1Cc2c(/N=N/c3ncn[nH]3)cccc21 | 0.6 |